Conformers (computed, isolated molecules, atoms numbered as in the SMILES, hydrogens last, ±0.004 eV):

O=C(O)CC(=O)/C=C/CCc1ccccc1:

| conformer | shape | ΔE (eV) |
| --- | --- | --- |
| 1 | O1-C2-O3-H17 -8°; O1-C2-C4-C5 134°; C2-C4-C5-O6 126°; C4-C5-C7-C8 -13°; C7-C8-C9-C10 -127° | 0.000 |
| 2 | O1-C2-O3-H17 9°; O1-C2-C4-C5 -91°; C2-C4-C5-O6 121°; C4-C5-C7-C8 155°; C7-C8-C9-C10 102° | 0.025 |
| 3 | O1-C2-O3-H17 177°; O1-C2-C4-C5 -170°; C2-C4-C5-O6 -9°; C4-C5-C7-C8 1°; C7-C8-C9-C10 117°; hydrogen bond O3-H···O6 1.70 Å | 0.041 |
| 4 | O1-C2-O3-H17 176°; O1-C2-C4-C5 -170°; C2-C4-C5-O6 -10°; C4-C5-C7-C8 178°; C7-C8-C9-C10 108°; hydrogen bond O3-H···O6 1.71 Å | 0.047 |
| 5 | O1-C2-O3-H17 179°; O1-C2-C4-C5 -178°; C2-C4-C5-O6 -2°; C4-C5-C7-C8 -2°; C7-C8-C9-C10 -119°; hydrogen bond O3-H···O6 1.70 Å | 0.051 |

O=C(O)CC(=O)/C=C\CCc1ccccc1:

| conformer | shape | ΔE (eV) |
| --- | --- | --- |
| 1 | O1-C2-O3-H17 178°; O1-C2-C4-C5 -173°; C2-C4-C5-O6 -7°; C4-C5-C7-C8 -136°; C7-C8-C9-C10 97°; hydrogen bond O3-H···O6 1.71 Å | 0.000 |
| 2 | O1-C2-O3-H17 0°; O1-C2-C4-C5 8°; C2-C4-C5-O6 118°; C4-C5-C7-C8 -135°; C7-C8-C9-C10 100° | 0.103 |
| 3 | O1-C2-O3-H17 -176°; O1-C2-C4-C5 165°; C2-C4-C5-O6 17°; C4-C5-C7-C8 165°; C7-C8-C9-C10 92°; hydrogen bond O3-H···O6 1.72 Å | 0.105 |
| 4 | O1-C2-O3-H17 -1°; O1-C2-C4-C5 96°; C2-C4-C5-O6 130°; C4-C5-C7-C8 167°; C7-C8-C9-C10 88° | 0.129 |
| 5 | O1-C2-O3-H17 1°; O1-C2-C4-C5 -4°; C2-C4-C5-O6 -112°; C4-C5-C7-C8 162°; C7-C8-C9-C10 88° | 0.136 |

O=C(O)CC(=O)/C=C/CCl:

| conformer | shape | ΔE (eV) |
| --- | --- | --- |
| 1 | O1-C2-O3-H11 -180°; O1-C2-C4-C5 -179°; C2-C4-C5-O6 -1°; C4-C5-C7-C8 -180°; C7-C8-C9-Cl10 0°; hydrogen bond O3-H···O6 1.72 Å | 0.000 |
| 2 | O1-C2-O3-H11 -180°; O1-C2-C4-C5 179°; C2-C4-C5-O6 0°; C4-C5-C7-C8 1°; C7-C8-C9-Cl10 119°; hydrogen bond O3-H···O6 1.72 Å | 0.021 |
| 3 | O1-C2-O3-H11 -1°; O1-C2-C4-C5 12°; C2-C4-C5-O6 104°; C4-C5-C7-C8 2°; C7-C8-C9-Cl10 120° | 0.037 |
| 4 | O1-C2-O3-H11 -1°; O1-C2-C4-C5 5°; C2-C4-C5-O6 115°; C4-C5-C7-C8 -179°; C7-C8-C9-Cl10 -2° | 0.039 |
| 5 | O1-C2-O3-H11 0°; O1-C2-C4-C5 -11°; C2-C4-C5-O6 -118°; C4-C5-C7-C8 169°; C7-C8-C9-Cl10 117° | 0.044 |

O=C(O)CC(=O)/C=C\CCl:

| conformer | shape | ΔE (eV) |
| --- | --- | --- |
| 1 | O1-C2-O3-H11 -177°; O1-C2-C4-C5 169°; C2-C4-C5-O6 12°; C4-C5-C7-C8 175°; C7-C8-C9-Cl10 -170°; hydrogen bond O3-H···O6 1.73 Å | 0.000 |
| 2 | O1-C2-O3-H11 0°; O1-C2-C4-C5 -8°; C2-C4-C5-O6 -115°; C4-C5-C7-C8 163°; C7-C8-C9-Cl10 -155° | 0.004 |
| 3 | O1-C2-O3-H11 0°; O1-C2-C4-C5 10°; C2-C4-C5-O6 116°; C4-C5-C7-C8 -167°; C7-C8-C9-Cl10 164° | 0.005 |
| 4 | O1-C2-O3-H11 0°; O1-C2-C4-C5 -7°; C2-C4-C5-O6 -115°; C4-C5-C7-C8 156°; C7-C8-C9-Cl10 -140° | 0.005 |
| 5 | O1-C2-O3-H11 0°; O1-C2-C4-C5 5°; C2-C4-C5-O6 118°; C4-C5-C7-C8 171°; C7-C8-C9-Cl10 -159° | 0.014 |

O=C(O)C/C=C/C(=O)CBr:

| conformer | shape | ΔE (eV) |
| --- | --- | --- |
| 1 | O1-C2-O3-H11 0°; O1-C2-C4-C5 8°; C2-C4-C5-C6 131°; C5-C6-C7-O8 178°; C6-C7-C9-Br10 -75° | 0.000 |
| 2 | O1-C2-O3-H11 0°; O1-C2-C4-C5 5°; C2-C4-C5-C6 129°; C5-C6-C7-O8 -5°; C6-C7-C9-Br10 64° | 0.022 |
| 3 | O1-C2-O3-H11 0°; O1-C2-C4-C5 -9°; C2-C4-C5-C6 -131°; C5-C6-C7-O8 4°; C6-C7-C9-Br10 60° | 0.028 |
| 4 | O1-C2-O3-H11 0°; O1-C2-C4-C5 15°; C2-C4-C5-C6 134°; C5-C6-C7-O8 -177°; C6-C7-C9-Br10 74° | 0.029 |
| 5 | O1-C2-O3-H11 0°; O1-C2-C4-C5 -133°; C2-C4-C5-C6 123°; C5-C6-C7-O8 178°; C6-C7-C9-Br10 -74° | 0.036 |

O=C(O)C/C=C\C(=O)CBr:

| conformer | shape | ΔE (eV) |
| --- | --- | --- |
| 1 | O1-C2-O3-H11 0°; O1-C2-C4-C5 1°; C2-C4-C5-C6 179°; C5-C6-C7-O8 1°; C6-C7-C9-Br10 64° | 0.000 |
| 2 | O1-C2-O3-H11 -179°; O1-C2-C4-C5 101°; C2-C4-C5-C6 93°; C5-C6-C7-O8 -24°; C6-C7-C9-Br10 70°; hydrogen bond O3-H···O8 1.80 Å | 0.024 |
| 3 | O1-C2-O3-H11 -1°; O1-C2-C4-C5 13°; C2-C4-C5-C6 68°; C5-C6-C7-O8 2°; C6-C7-C9-Br10 -62° | 0.042 |